## Bond strengths of COP(=O)(Cc1ccc(C)cc1)OC, calculated (gas phase, 298.15 K, ±2 kJ/mol)

{"bond": "C-H", "radicals_formed": "COP(=O)(Cc1[c]cc(C)cc1)OC + hydrogen atom ([H])", "bond_dissociation_enthalpy_kj_per_mol": 472}
{"bond": "C-H", "radicals_formed": "COP(=O)(Cc1c[c]c(C)cc1)OC + hydrogen atom ([H])", "bond_dissociation_enthalpy_kj_per_mol": 471}
{"bond": "O-P", "radicals_formed": "methoxy radical (C[O]) + CO[P](=O)Cc1ccc(C)cc1", "bond_dissociation_enthalpy_kj_per_mol": 462}
{"bond": "C-C", "radicals_formed": "[CH2]P(=O)(OC)OC + Cc1cc[c]cc1", "bond_dissociation_enthalpy_kj_per_mol": 440}
{"bond": "C-C", "radicals_formed": "COP(=O)(Cc1cc[c]cc1)OC + methyl radical ([CH3])", "bond_dissociation_enthalpy_kj_per_mol": 433}
{"bond": "C-H", "radicals_formed": "[CH2]OP(=O)(Cc1ccc(C)cc1)OC + hydrogen atom ([H])", "bond_dissociation_enthalpy_kj_per_mol": 416}
{"bond": "C-O", "radicals_formed": "methyl radical ([CH3]) + COP([O])(=O)Cc1ccc(C)cc1", "bond_dissociation_enthalpy_kj_per_mol": 380}
{"bond": "C-H", "radicals_formed": "COP(=O)([CH]c1ccc(C)cc1)OC + hydrogen atom ([H])", "bond_dissociation_enthalpy_kj_per_mol": 378}
{"bond": "C-H", "radicals_formed": "[CH2]c1ccc(CP(=O)(OC)OC)cc1 + hydrogen atom ([H])", "bond_dissociation_enthalpy_kj_per_mol": 374}
{"bond": "C-P", "radicals_formed": "CO[P](=O)OC + [CH2]c1ccc(C)cc1", "bond_dissociation_enthalpy_kj_per_mol": 339}